# Electron affinities of radicals, calculated (isolated molecules, 298.15 K, from a machine-learned potential, ±2 kJ/mol)

radical: anion | electron affinity (kJ/mol)
CN(C[NH])C(=O)CC#N: CN(C[NH-])C(=O)CC#N | 196.9
NC(=O)[CH]C#CCF: NC(=O)[CH-]C#CCF | 215.0
CN(CN)C(=O)[CH]C#N: CN(CN)C(=O)[CH-]C#N | 263.2
[NH]C(=O)CC#CCF: [NH-]C(=O)CC#CCF | 305.7